## Computed vibrations of C#CN1C[C@@H]2SCC[C@H]2[C@@]1(C)O[C@@H](C)CNC1CCCCC1, C18H30N2OS (isolated molecules, harmonic)

Vibrational wavenumbers, cm⁻¹: 16, 26, 42, 56, 77, 82, 96, 115, 124, 134, 146, 172, 193, 210, 220, 229, 236, 239, 255, 294, 316, 332, 339, 352, 375, 391, 424, 428, 434, 457, 482, 482, 491, 503, 532, 565, 584, 592, 657, 672, 691, 727, 778, 796, 809, 822, 836, 861, 862, 898, 907, 910, 932, 939, 946, 974, 982, 992, 996, 1010, 1051, 1057, 1070, 1079, 1088, 1094, 1096, 1109, 1117, 1127, 1140, 1143, 1152, 1163, 1174, 1197, 1207, 1208, 1222, 1223, 1246, 1255, 1272, 1289, 1292, 1292, 1299, 1300, 1310, 1329, 1338, 1344, 1352, 1366, 1372, 1379, 1380, 1386, 1388, 1400, 1406, 1413, 1416, 1421, 1426, 1484, 1490, 1491, 1492, 1494, 1495, 1496, 1498, 1501, 1506, 1510, 1510, 1512, 1517, 2172, 2963, 2992, 3000, 3009, 3016, 3019, 3020, 3023, 3033, 3040, 3040, 3047, 3061, 3061, 3072, 3074, 3074, 3075, 3076, 3081, 3086, 3114, 3115, 3119, 3126, 3127, 3134, 3137, 3469, 3471
Zero-point energy: 12.539 eV
Entropy at 298.15 K (vibrations below 60 cm^-1 counted as 60): 658.0 J/(mol K)
Rotational constants (GHz): 0.352, 0.174, 0.146